Bond strengths (calculated, gas phase, 298.15 K, from a machine-learned potential, ±0.02 eV)

**CC(=O)NCC(=O)c1cccc(S)c1**

| bond | radicals formed | bond dissociation enthalpy (eV) |
| --- | --- | --- |
| C-H | CC(=O)NCC(=O)c1cc[c]c(S)c1 + hydrogen atom, [H] | 4.924 |
| C-H | CC(=O)NCC(=O)c1c[c]cc(S)c1 + hydrogen atom, [H] | 4.909 |
| C-H | CC(=O)NCC(=O)c1[c]ccc(S)c1 + hydrogen atom, [H] | 4.899 |
| C-H | CC(=O)NCC(=O)c1[c]c(S)ccc1 + hydrogen atom, [H] | 4.879 |
| N-H | CC(=O)[N]CC(=O)c1cccc(S)c1 + hydrogen atom, [H] | 4.737 |
| C-C | CC(=O)NC[C]=O + Sc1c[c]ccc1 | 4.371 |
| C-H | [CH2]C(=O)NCC(=O)c1cccc(S)c1 + hydrogen atom, [H] | 4.279 |
| C-N | acetyl radical, C[C]=O + [NH]CC(=O)c1cccc(S)c1 | 4.239 |
| C-N | CC([NH])=O + [CH2]C(=O)c1cccc(S)c1 | 3.973 |
| C-C | methyl radical, [CH3] + O=[C]NCC(=O)c1cccc(S)c1 | 3.870 |
| C-S | CC(=O)NCC(=O)c1c[c]ccc1 + sulfanyl radical, [SH] | 3.805 |
| S-H | CC(=O)NCC(=O)c1cccc([S])c1 + hydrogen atom, [H] | 3.531 |
| C-H | CC(=O)N[CH]C(=O)c1cccc(S)c1 + hydrogen atom, [H] | 3.503 |
| C-C | [CH2]NC(C)=O + O=[C]c1cccc(S)c1 | 3.453 |

**C#Cc1cncc(NC(C)=O)c1**

| bond | radicals formed | bond dissociation enthalpy (eV) |
| --- | --- | --- |
| C-C | [C]#C + CC(=O)Nc1c[c]cnc1 | 6.043 |
| C-H | [C]#Cc1cncc(NC(C)=O)c1 + hydrogen atom, [H] | 5.707 |
| C-H | C#Cc1[c]c(NC(C)=O)cnc1 + hydrogen atom, [H] | 4.952 |
| C-N | C#Cc1c[c]cnc1 + CC([NH])=O | 4.765 |
| C-H | C#Cc1[c]ncc(NC(C)=O)c1 + hydrogen atom, [H] | 4.745 |
| C-H | C#Cc1cn[c]c(NC(C)=O)c1 + hydrogen atom, [H] | 4.607 |
| N-H | C#Cc1cncc([N]C(C)=O)c1 + hydrogen atom, [H] | 4.259 |
| C-H | C#Cc1cncc(NC([CH2])=O)c1 + hydrogen atom, [H] | 4.250 |
| C-C | C#Cc1cncc(N[C]=O)c1 + methyl radical, [CH3] | 3.845 |
| C-N | C#Cc1cncc([NH])c1 + acetyl radical, C[C]=O | 3.634 |